Calculated bond dissociation enthalpies (gas phase, 298.15 K, ±0.03 eV)

OC(c1nnc2c(n1)OCCCN2)c1ncno1:

bond	radicals formed	bond dissociation enthalpy (eV)
C-O	hydroxyl radical ([OH]) + [CH](c1nnc2c(n1)OCCCN2)c1ncno1	3.415
C-C	O[CH]c1ncno1 + [c]1nnc2c(n1)OCCCN2	3.745
C-C	O[CH]c1nnc2c(n1)OCCCN2 + [c]1ncno1	3.974
O-H	[O]C(c1nnc2c(n1)OCCCN2)c1ncno1 + hydrogen atom ([H])	4.854
C-H	O[C](c1nnc2c(n1)OCCCN2)c1ncno1 + hydrogen atom ([H])	3.359
C-H	OC(c1nnc2c(n1)O[CH]CCN2)c1ncno1 + hydrogen atom ([H])	4.347
C-H	OC(c1nnc2c(n1)OC[CH]CN2)c1ncno1 + hydrogen atom ([H])	4.316
C-H	OC(c1nnc2c(n1)OCC[CH]N2)c1ncno1 + hydrogen atom ([H])	4.008
N-H	OC(c1nnc2c(n1)OCCC[N]2)c1ncno1 + hydrogen atom ([H])	4.237
C-H	OC(c1nnc2c(n1)OCCCN2)c1n[c]no1 + hydrogen atom ([H])	5.149

OC(c1nncs1)C1CCC(NCn2cccn2)S1:

bond	radicals formed	bond dissociation enthalpy (eV)
C-O	hydroxyl radical ([OH]) + [CH](c1nncs1)C1CCC(NCn2cccn2)S1	4.062
C-C	O[CH]C1CCC(NCn2cccn2)S1 + [c]1nncs1	4.584
C-C	O[CH]c1nncs1 + [CH]1CCC(NCn2cccn2)S1	3.384
C-N	OC(c1nncs1)C1CC[CH]S1 + [NH]Cn1cccn1	3.728
C-N	[NH]C1CCC(C(O)c2nncs2)S1 + [CH2]n1cccn1	3.580
C-N	[CH2]NC1CCC(C(O)c2nncs2)S1 + C1=C[N]N=C1	4.200
O-H	[O]C(c1nncs1)C1CCC(NCn2cccn2)S1 + hydrogen atom ([H])	4.948
C-H	O[C](c1nncs1)C1CCC(NCn2cccn2)S1 + hydrogen atom ([H])	3.526
C-H	OC(c1nn[c]s1)C1CCC(NCn2cccn2)S1 + hydrogen atom ([H])	5.051
C-H	OC([C]1CCC(NCn2cccn2)S1)c1nncs1 + hydrogen atom ([H])	4.294
C-H	OC(c1nncs1)C1[CH]CC(NCn2cccn2)S1 + hydrogen atom ([H])	4.300
C-H	OC(c1nncs1)C1C[CH]C(NCn2cccn2)S1 + hydrogen atom ([H])	4.350
C-H	OC(c1nncs1)C1CC[C](NCn2cccn2)S1 + hydrogen atom ([H])	4.148
N-H	OC(c1nncs1)C1CCC([N]Cn2cccn2)S1 + hydrogen atom ([H])	4.330
C-H	OC(c1nncs1)C1CCC(N[CH]n2cccn2)S1 + hydrogen atom ([H])	4.131
C-H	OC(c1nncs1)C1CCC(NCn2[c]ccn2)S1 + hydrogen atom ([H])	5.343
C-H	OC(c1nncs1)C1CCC(NCn2c[c]cn2)S1 + hydrogen atom ([H])	5.367
C-H	OC(c1nncs1)C1CCC(NCn2cc[c]n2)S1 + hydrogen atom ([H])	5.223

OC1(C(F)F)CCC1:

bond	radicals formed	bond dissociation enthalpy (eV)
C-O	hydroxyl radical ([OH]) + FC(F)[C]1CCC1	4.317
C-C	O[C]1CCC1 + F[CH]F	4.059
C-F	OC1([CH]F)CCC1 + fluorine atom ([F])	5.271
O-H	[O]C1(C(F)F)CCC1 + hydrogen atom ([H])	4.577
C-H	OC1([C](F)F)CCC1 + hydrogen atom ([H])	4.452
C-H	OC1(C(F)F)[CH]CC1 + hydrogen atom ([H])	4.428
C-H	OC1(C(F)F)C[CH]C1 + hydrogen atom ([H])	4.368